**Bonds broken and formed (computed, isolated molecules, 298.15 K, bond dissociation enthalpies in kcal/mol, machine-learned potential, ±0.5 kcal/mol)**

Cc1nccn1C(C)C + ClCl (chlorine) → Cl (hydrogen chloride) + Cc1ncc(Cl)n1C(C)C
Broken: H-C in Cc1nccn1C(C)C 119.1, Cl-Cl in ClCl (chlorine) 57.8
Formed: H-Cl in Cl (hydrogen chloride) 103.0, C-Cl in Cc1ncc(Cl)n1C(C)C 99.5
ΔH = 176.9 - 202.5 = -25.6 kcal/mol